Conformers (computed, isolated molecules, atoms numbered as in the SMILES, hydrogens last, ±0.4 kJ/mol)

**C#CCCOCOC(F)(F)F**

conformer: shape | ΔE (kJ/mol)
1: C2-C3-C4-O5 180°; C3-C4-O5-C6 173°; C4-O5-C6-O7 65°; O5-C6-O7-C8 70°; C6-O7-C8-F9 168° | 0.00
2: C2-C3-C4-O5 -67°; C3-C4-O5-C6 166°; C4-O5-C6-O7 65°; O5-C6-O7-C8 67°; C6-O7-C8-F9 46° | 1.88
3: C2-C3-C4-O5 66°; C3-C4-O5-C6 -111°; C4-O5-C6-O7 -70°; O5-C6-O7-C8 -63°; C6-O7-C8-F9 78° | 3.07
4: C2-C3-C4-O5 -174°; C3-C4-O5-C6 -93°; C4-O5-C6-O7 72°; O5-C6-O7-C8 81°; C6-O7-C8-F9 176° | 3.09
5: C2-C3-C4-O5 178°; C3-C4-O5-C6 88°; C4-O5-C6-O7 70°; O5-C6-O7-C8 76°; C6-O7-C8-F9 171° | 5.41

18
C#CCCOCOC(F)(F)F conformer 1, 0.00 kJ/mol
C 1.9254 -0.1258 3.6049
C 1.6637 0.3504 2.5298
C 1.3317 0.8893 1.2138
C 0.6561 -0.1599 0.3509
O 0.3720 0.4528 -0.9010
C -0.1040 -0.4227 -1.8481
O -1.3852 -0.9795 -1.5168
C -2.4403 -0.1488 -1.5667
F -3.5398 -0.8797 -1.4926
F -2.4820 0.5601 -2.6988
F -2.4597 0.7250 -0.5593
H 2.1610 -0.5331 4.5564
H 2.2356 1.2390 0.7153
H 0.6648 1.7449 1.3183
H 1.3150 -1.0206 0.2014
H -0.2651 -0.5050 0.8211
H 0.5241 -1.3081 -1.9441
H -0.1734 0.1218 -2.7845

18
C#CCCOCOC(F)(F)F conformer 2, 1.88 kJ/mol
C -0.3592 0.3030 -3.7652
C -0.8134 0.5694 -2.6818
C -1.3394 0.9096 -1.3620
C -0.2753 0.8688 -0.2826
O 0.1265 -0.4846 -0.1191
C 1.2827 -0.6372 0.6052
O 1.1584 -0.2178 1.9751
C 0.3505 -0.9456 2.7633
F 0.5423 -2.2598 2.6259
F 0.5989 -0.6172 4.0207
F -0.9435 -0.7139 2.5308
H 0.0331 0.0611 -4.7214
H -1.7693 1.9116 -1.3887
H -2.1386 0.2192 -1.0923
H 0.5879 1.4766 -0.5687
H -0.6802 1.2501 0.6556
H 1.5493 -1.6885 0.5697
H 2.0893 -0.0050 0.2356

18
C#CCCOCOC(F)(F)F conformer 3, 3.07 kJ/mol
C -1.2205 3.1068 -0.3348
C -0.6804 2.4566 0.5243
C -0.0364 1.6384 1.5504
C -0.0008 0.1655 1.1729
O 0.8343 -0.0224 0.0341
C 0.1680 -0.3794 -1.1154
O -0.3651 -1.7146 -1.0622
C 0.5208 -2.7162 -0.9372
F 0.9769 -2.8478 0.3102
F 1.5850 -2.5664 -1.7298
F -0.0854 -3.8471 -1.2636
H -1.6941 3.6939 -1.0819
H -0.5700 1.7510 2.4956
H 0.9847 1.9860 1.7061
H 0.4247 -0.4185 1.9868
H -1.0053 -0.2084 0.9718
H 0.8790 -0.3056 -1.9318
H -0.7158 0.2283 -1.2955

18
C#CCCOCOC(F)(F)F conformer 4, 3.09 kJ/mol
C -0.4229 0.4287 3.8872
C -0.0529 0.3234 2.7452
C 0.3513 0.1511 1.3525
C -0.3726 -1.0436 0.7373
O 0.0967 -1.3327 -0.5743
C -0.6008 -0.7334 -1.5933
O -0.3787 0.6867 -1.6869
C 0.7446 1.0751 -2.3122
F 0.7374 2.3950 -2.3830
F 1.8536 0.6979 -1.6747
F 0.8288 0.5883 -3.5548
H -0.7382 0.5373 4.8947
H 0.1294 1.0551 0.7880
H 1.4260 -0.0191 1.2904
H -0.1789 -1.9332 1.3321
H -1.4513 -0.8670 0.7201
H -0.2935 -1.2073 -2.5206
H -1.6780 -0.8025 -1.4478

**CS(=O)(=O)[C@@]12CC[C@@H](C(=O)c3cccnc3)N(C=O)[C@@H]1CCN2**

1: C1-S2-C5-C6 -56°; C7-C8-C9-O10 86°; C8-C9-C11-C12 8°; C8-N17-C18-O19 0° | 0.00
2: C1-S2-C5-C6 -69°; C7-C8-C9-O10 97°; C8-C9-C11-C12 176°; C8-N17-C18-O19 179° | 3.82
3: C1-S2-C5-C6 -69°; C7-C8-C9-O10 95°; C8-C9-C11-C12 -1°; C8-N17-C18-O19 180° | 7.36
4: C1-S2-C5-C6 -51°; C7-C8-C9-O10 3°; C8-C9-C11-C12 -175°; C8-N17-C18-O19 158° | 8.40
5: C1-S2-C5-C6 -51°; C7-C8-C9-O10 115°; C8-C9-C11-C12 -17°; C8-N17-C18-O19 154° | 17.31

**CS(=O)(=O)[C@@]12CC[C@H](C(=O)c3cccnc3)N(C=O)[C@@H]1CCN2**

1: C1-S2-C5-C6 63°; C7-C8-C9-O10 7°; C8-C9-C11-C12 157°; C8-N17-C18-O19 -12° | 0.00
2: C1-S2-C5-C6 63°; C7-C8-C9-O10 4°; C8-C9-C11-C12 160°; C8-N17-C18-O19 -12° | 0.02
3: C1-S2-C5-C6 63°; C7-C8-C9-O10 -71°; C8-C9-C11-C12 37°; C8-N17-C18-O19 -5° | 0.04
4: C1-S2-C5-C6 55°; C7-C8-C9-O10 -1°; C8-C9-C11-C12 -18°; C8-N17-C18-O19 -13°; hydrogen bond N23-H···O3 2.27 Å | 0.87
5: C1-S2-C5-C6 164°; C7-C8-C9-O10 -95°; C8-C9-C11-C12 179°; C8-N17-C18-O19 -4° | 8.33

**CS(=O)(=O)[C@@]12CC[C@H](C(=O)c3cccnc3)N(C=O)[C@H]1CCN2**

1: C1-S2-C5-C6 -40°; C7-C8-C9-O10 -2°; C8-C9-C11-C12 163°; C8-N17-C18-O19 -5° | 0.00
2: C1-S2-C5-C6 38°; C7-C8-C9-O10 4°; C8-C9-C11-C12 -24°; C8-N17-C18-O19 -10° | 0.39
3: C1-S2-C5-C6 67°; C7-C8-C9-O10 -5°; C8-C9-C11-C12 168°; C8-N17-C18-O19 -12° | 1.05
4: C1-S2-C5-C6 68°; C7-C8-C9-O10 -107°; C8-C9-C11-C12 -174°; C8-N17-C18-O19 7° | 7.81
5: C1-S2-C5-C6 49°; C7-C8-C9-O10 -108°; C8-C9-C11-C12 20°; C8-N17-C18-O19 2° | 12.71